**Interaction energies (computed, gas phase, molecules kept rigid in the shapes that they have in contact, zero with the same shapes far apart, from a machine-learned potential, ±0.1 kcal/mol)**

OCCCBr and ammonia, N, Br···H:

distance (Å)	energy (kcal/mol)
2.40	-7.3
2.60	-9.3
2.80	-9.8
3.00	-9.4
3.20	-8.5
3.50	-6.8
3.80	-5.1
4.30	-2.8
4.80	-1.4
5.80	-0.3
6.80	-0.1
8.80	0.0

water, O and indole, c1ccc2[nH]ccc2c1, O···H:

distance (Å)	energy (kcal/mol)
1.61	-1.8
1.81	-4.7
2.01	-5.3
2.21	-5.0
2.41	-4.4
2.71	-3.4
3.01	-2.6
3.51	-1.7
4.01	-1.1
5.01	-0.6
6.01	-0.3
8.01	-0.2

N#C/C=C/S and acetonitrile, CC#N, H···N:

distance (Å)	energy (kcal/mol)
1.89	-3.8
2.09	-6.7
2.29	-7.3
2.49	-7.0
2.69	-6.2
2.99	-4.9
3.29	-3.9
3.79	-2.5
4.29	-1.7
5.29	-0.8
6.29	-0.5
8.29	-0.2